Computed deprotonation enthalpies of O=C1C=CC=CC1CCl (isolated molecules, 298.15 K, from a machine-learned potential, ±0.5 kcal/mol):

| ion formed | atom | deprotonation enthalpy (kcal/mol) |
| --- | --- | --- |
| O=c1cccc[c-]1CCl | C | 321.5 |